# Tautomeric equilibria (calculated, isolated molecules, 298.15 K, ±2 kJ/mol)

| tautomer A | tautomer B | ΔH (A to B) (kJ/mol) | ΔG (A to B) (kJ/mol) |
| --- | --- | --- | --- |
| C[Si](C)(C)C(CC1CC1)N=O | C[Si](C)(C)C(CC1CC1)=NO | -60 | -59 |
| C[Si](C)(C)CCN=O | C[Si](C)(C)CC=NO | -73 | -70 |
| Cc1ccc(C(C)N=O)cc1 | CC(=NO)c1ccc(C)cc1 | -78 | -78 |
| Cc1ccc(C(C)N=O)cc1 | C=c1ccc(=C(C)NO)cc1 | 65 | 68 |
| Cc1ccc(CC(CCl)N=O)cc1 | Cc1ccc(CC(CCl)=NO)cc1 | -71 | -70 |